Reaction enthalpies from bond strengths, computed (gas phase, 298.15 K, bond dissociation enthalpies in kcal/mol, machine-learned potential, ±0.5 kcal/mol)

CC(=O)CC(=O)CC#N + S (hydrogen sulfide) → CC(=O)CC(=O)S + CC#N (acetonitrile); broken C-C in CC(=O)CC(=O)CC#N 76.7, S-H in S (hydrogen sulfide) 90.9; formed C-S in CC(=O)CC(=O)S 74.1, C-H in CC#N (acetonitrile) 96.3; ΔH 167.6 - 170.4 = -2.8 kcal/mol

COC(=O)CC(=O)OCC=O + Br (hydrogen bromide) → COC(=O)CBr + O=CCOC=O; broken C-C in COC(=O)CC(=O)OCC=O 89.4, Br-H in Br (hydrogen bromide) 87.2; formed C-Br in COC(=O)CBr 62.8, C-H in O=CCOC=O 100.5; ΔH 176.6 - 163.3 = 13.3 kcal/mol